**Heats of reaction, computed (isolated molecules, 298.15 K, ±0.6 kcal/mol)**

reaction,type,reaction enthalpy (kcal/mol),ΔG (kcal/mol)
NCN=CCS + [H][H] = NCNCCS,hydrogenation of the C=N bond,-20.7,-11.7
NCN=CCS + C = CC=NCN + CS,exchange of groups with methane,3.1,1.1
COCC=CCC(=O)O + Br = COCC(Br)CCC(=O)O,addition of hydrogen bromide to the C=C bond,-19.1,-7.7
COCC=CCC(=O)O + CO = COCC=CCC(=O)OC + O,esterification with methanol,-4.9,-3.6
O=C=CCB(O)O + ClCl = O=C=CC(Cl)B(O)O + Cl,chlorination of a saturated carbon,-28.4,-27.7
O=C=CCB(O)O + C = C=C=O + CCB(O)O,exchange of groups with methane,2.5,1.3
COC(=O)CC(C)Cl + O = CC(Cl)CC(=O)O + CO,hydrolysis of the C(=O)-O bond,5.1,3.8
COC(=O)CC(C)Cl = CC=CC(=O)OC + Cl,loss of hydrogen chloride,13.6,2.8
CC(Cl)CC[N+](=O)[O-] + ClCl = O=[N+]([O-])CCC(Cl)CCl + Cl,chlorination of a saturated carbon,-26.1,-25.5
CC(Cl)CC[N+](=O)[O-] + C = CC(C)Cl + CC[N+](=O)[O-],exchange of groups with methane,2.7,0.2
c1ncc2c(n1)SC2 + ClCl = Clc1ncnc2c1CS2 + Cl,chlorination of the aromatic ring,-31.1,-30.7
c1ncc2c(n1)SC2 + OO = O=S1Cc2cncnc21 + O,oxidation of the sulfur atom with hydrogen peroxide,-44.3,-43.4